# Computed heats of reaction (gas phase, 298.15 K, from a machine-learned potential, ±0.8 kcal/mol)

reaction                                                    type                                reaction enthalpy (kcal/mol)  Gibbs energy of reaction (kcal/mol)  log10 K
CC(=O)NC1CN(C(C)C)CCO1 + C -> CC + CCN1CCOC(NC(C)=O)C1      exchange of groups with methane     3.2                           1.5                                  -1.1
CC(=O)NC1CN(C(N)=O)CCO1 + O -> CC(=O)O + NC(=O)N1CCOC(N)C1  hydrolysis of the C(=O)-N bond      2.7                           0.8                                  -0.6
CC(=O)NC1CN(C)CCO1 + ClCl -> CN1CCOC(NC(=O)CCl)C1 + Cl      chlorination of a saturated carbon  -26.8                         -25.5                                18.7
CC(=O)NC1CN(CO)CCO1 + ClCl -> CC(=O)NC1CN(C(O)Cl)CCO1 + Cl  chlorination of a saturated carbon  -35.3                         -34.9                                25.6